Electron affinities of radicals, calculated (gas phase, 298.15 K, machine-learned potential, ±0.5 kcal/mol)

| radical | anion | electron affinity (kcal/mol) |
| --- | --- | --- |
| CC(C)[CH]C(=O)C(=O)CS | CC(C)[CH-]C(=O)C(=O)CS | 58.4 |
| CC(C)CC(=O)C(=O)[CH]S | CC(C)CC(=O)C(=O)[CH-]S | 52.4 |
| CC(C)CC(=O)C(=O)C[S] | CC(C)CC(=O)C(=O)C[S-] | 66.3 |
| C[CH]C(=O)C(=O)CCC(=O)O | C[CH-]C(=O)C(=O)CCC(=O)O | 52.3 |
| CCC(=O)C(=O)[CH]CC(=O)O | CCC(=O)C(=O)[CH-]CC(=O)O | 75.0 |
| CCC(=O)C(=O)C[CH]C(=O)O | CCC(=O)C(=O)C[CH-]C(=O)O | 54.0 |
| CCC(=O)C(=O)CCC([O])=O | CCC(=O)C(=O)CCC(=O)[O-] | 92.9 |
| C[CH]C(=O)C(=O)CCC(C)=O | C[CH-]C(=O)C(=O)CCC(C)=O | 53.0 |
| CCC(=O)C(=O)[CH]CC(C)=O | CCC(=O)C(=O)[CH-]CC(C)=O | 61.1 |
| CCC(=O)C(=O)C[CH]C(C)=O | CCC(=O)C(=O)C[CH-]C(C)=O | 56.8 |
| [CH2]C(=O)CCC(=O)C(=O)CC | [CH2-]C(=O)CCC(=O)C(=O)CC | 58.5 |
| C[CH]C(=O)C(=O)CN(C)C | C[CH-]C(=O)C(=O)CN(C)C | 50.7 |
| CCC(=O)C(=O)[CH]N(C)C | CCC(=O)C(=O)[CH-]N(C)C | 34.7 |
| CC[CH]C(=O)C(=O)CSC | CC[CH-]C(=O)C(=O)CSC | 54.1 |
| CCCC(=O)C(=O)[CH]SC | CCCC(=O)C(=O)[CH-]SC | 50.6 |
| CC[CH]C(=O)C(=O)Cc1ccc(C)cc1 | CC[CH-]C(=O)C(=O)Cc1ccc(C)cc1 | 51.9 |
| CCCC(=O)C(=O)[CH]c1ccc(C)cc1 | CCCC(=O)C(=O)[CH-]c1ccc(C)cc1 | 55.6 |
| CN(C)[CH]C(=O)C(=O)CCc1ccccc1 | CN(C)[CH-]C(=O)C(=O)CCc1ccccc1 | 38.0 |
| CN(C)CC(=O)C(=O)[CH]Cc1ccccc1 | CN(C)CC(=O)C(=O)[CH-]Cc1ccccc1 | 57.6 |
| CN(C)[CH]C(=O)C(=O)Cc1ccc(Cl)cc1 | CN(C)[CH-]C(=O)C(=O)Cc1ccc(Cl)cc1 | 41.9 |
| CN(C)CC(=O)C(=O)[CH]c1ccc(Cl)cc1 | CN(C)CC(=O)C(=O)[CH-]c1ccc(Cl)cc1 | 63.3 |
| COC(=O)[CH]C(=O)C(=O)CCC#N | COC(=O)[CH-]C(=O)C(=O)CCC#N | 82.5 |
| COC(=O)CC(=O)C(=O)[CH]CC#N | COC(=O)CC(=O)C(=O)[CH-]CC#N | 70.4 |
| COC(=O)CC(=O)C(=O)C[CH]C#N | COC(=O)CC(=O)C(=O)C[CH-]C#N | 54.5 |
| COC[CH]C(=O)C(=O)CF | COC[CH-]C(=O)C(=O)CF | 64.0 |
| COCCC(=O)C(=O)[CH]F | COCCC(=O)C(=O)[CH-]F | 55.5 |
| COC[CH]C(=O)C(C)=O | COC[CH-]C(=O)C(C)=O | 57.0 |
| [CH2]C(=O)C(=O)CCOC | [CH2-]C(=O)C(=O)CCOC | 55.4 |
| COc1ccc([CH]C(=O)C(C)=O)cc1 | COc1ccc([CH-]C(=O)C(C)=O)cc1 | 53.6 |
| [CH2]C(=O)C(=O)Cc1ccc(OC)cc1 | [CH2-]C(=O)C(=O)Cc1ccc(OC)cc1 | 56.9 |